Computed geometry (gas phase, Å, at the energy minimum)

24
C8H15N
H 1.4004 2.0712 2.0645
H -1.0874 0.5282 0.5931
C 1.9297 0.0500 2.5626
N 0.9497 0.8447 0.4683
H 2.9199 0.1343 2.1130
C 1.0076 1.0665 1.9021
H -2.3139 1.3251 -1.5314
H 2.0746 -2.0815 2.9309
H 0.0086 1.0136 2.3580
C 1.4156 -1.3753 2.4286
H -1.2214 1.9681 -2.7743
H -0.5059 -1.8613 -2.1372
C -0.1841 0.5770 -0.0339
H 0.4216 -1.4726 2.8685
H -2.8616 -0.4450 -3.2118
C -1.8200 -0.2158 -3.0011
C -1.1168 -1.0012 -1.8742
H -1.8257 -1.2894 -1.0968
H -1.2496 -0.2635 -3.9272
H 1.3466 -1.6655 1.3813
H 2.0296 0.3132 3.6172
H 0.5692 0.3960 -2.0011
C -0.3821 0.3061 -1.4797
C -1.5048 1.0770 -2.2197
SMILES: CCC/N=C/C1CCC1

32
C14H15BrO2
C 1.9071 2.2977 0.4863
H 3.2111 4.1390 2.8129
H 1.9712 0.8648 2.0974
C -2.0438 -3.1685 1.5769
H 0.7731 1.6315 -2.6317
C 1.7106 1.0502 1.0669
O -2.2698 -2.8809 -0.6261
C 0.8212 0.1952 -1.0302
H 1.9563 2.9143 3.0993
C -2.2236 -3.7878 0.3850
C 1.0285 1.4602 -1.5932
C 1.1697 0.0146 0.3012
H -1.6476 -1.4878 -2.7901
H 1.7272 3.4734 -1.2889
C -1.9766 -1.7690 1.2859
C -2.1201 -0.4857 -0.9596
H 3.5812 2.4186 2.5645
H -2.3323 -4.8168 0.0970
C -2.1215 -1.6515 -0.0596
H 1.0159 -0.9527 0.7627
C 0.2095 -0.9162 -1.8410
C 2.8115 3.1877 2.4786
H 0.2897 -1.8547 -1.2900
H -1.8413 -0.9559 1.9774
C -1.2584 -0.6585 -2.1999
H 0.7659 -1.0456 -2.7714
H -1.3441 0.2447 -2.8042
H -1.8225 0.3905 -0.3910
Br -3.9673 -0.0806 -1.5318
H -1.9704 -3.6451 2.5377
C 1.5620 2.4987 -0.8525
O 2.4272 3.3763 1.1316
SMILES: COc1ccc(CC[C@@H](Br)c2ccco2)cc1

19
C7H9ClOSi
H -1.5214 -0.8972 -1.6572
C 1.1759 2.2835 0.6509
H -1.6551 1.3107 -0.9020
Si -1.2789 -2.4524 0.8024
C 1.9336 1.1251 0.5134
C 0.0931 0.0921 -0.6686
H -0.7341 -1.6284 1.8988
C 1.3871 0.0365 -0.1487
O -0.4183 -2.2834 -0.5861
C -0.4852 -1.1043 -1.3753
H 0.0745 -1.3143 -2.2863
H -1.1981 -3.8760 1.1562
C -0.1111 2.3635 0.1433
Cl 1.8530 3.6477 1.4732
H -2.6825 -2.0473 0.5695
C -0.6468 1.2586 -0.5120
H -0.6837 3.2705 0.2662
H 2.9337 1.0868 0.9185
H 1.9643 -0.8719 -0.2562
SMILES: [SiH3]OCc1ccc(Cl)cc1

17
C4H7N5O
H -0.9224 0.9463 -0.8583
H 2.6400 0.7349 -1.4393
H 1.1988 1.7151 -1.7722
C -1.3885 -1.1221 -1.0199
H -2.3472 -1.2226 -0.4880
C 1.6494 0.9975 -1.0789
H 0.8558 -0.7867 -1.7641
H 1.7627 1.4821 -0.1105
H 0.9782 -1.2167 1.6754
C -0.4810 -0.0013 -0.5168
C 0.1367 -0.5833 1.8825
N -0.5688 0.0573 0.9391
N 0.8623 -0.2183 -0.9276
O -1.0795 -1.8310 -1.9403
N -1.4002 0.5600 2.8134
N -1.5354 0.7673 1.5459
N -0.3609 -0.2785 3.0597
SMILES: CN[C@@H](C=O)n1cnnn1